Computed conformers (isolated molecules, atoms numbered as in the SMILES, hydrogens last, ±0.4 kJ/mol)

OB(O)[C@H]1CC[C@@]2(F)CCCCC[C@@H]2C1:

conformer: shape | ΔE (kJ/mol)
- 1: H16-O1-B2-O3 -180°; O1-B2-O3-H17 -179°; O1-B2-C4-C5 33°; B2 on C4 axial; F8 on C7 axial; C9 on C7 equatorial; C13 on C14 equatorial | 0.00
- 2: H16-O1-B2-O3 1°; O1-B2-O3-H17 -2°; O1-B2-C4-C5 -157°; B2 on C4 axial; F8 on C7 axial; C9 on C7 equatorial; C13 on C14 equatorial | 1.49
- 3: H16-O1-B2-O3 -2°; O1-B2-O3-H17 2°; O1-B2-C4-C5 26°; B2 on C4 axial; F8 on C7 axial; C9 on C7 equatorial; C13 on C14 equatorial | 3.97
- 4: H16-O1-B2-O3 0°; O1-B2-O3-H17 1°; O1-B2-C4-C5 -68°; B2 on C4 axial; F8 on C7 axial; C9 on C7 equatorial; C13 on C14 equatorial | 8.58

CC#C[C@H]1COC(=O)[C@H]1CCl:

- 1: C7-C9-C10-Cl11 -175° | 0.00
- 2: C7-C9-C10-Cl11 56° | 4.54
- 3: C7-C9-C10-Cl11 -82° | 12.95
- 4: C7-C9-C10-Cl11 -68° | 14.21
- 5: C7-C9-C10-Cl11 49° | 20.94